A relaxed molecule: calculated positions (Å); atoms in no particular order

29
C11H14O2S2
C 0.218 1.685 0.902
C 0.364 -1.085 2.423
H 1.399 2.325 -3.910
H 2.423 -0.683 1.954
S -2.057 -3.346 0.457
H -2.843 -1.422 -0.639
S 0.615 -2.699 1.726
H 2.294 -0.605 -0.462
O -0.153 2.624 -2.565
C -1.044 -3.382 1.940
H -0.179 1.996 1.859
C 0.316 2.222 -3.837
H -1.213 -1.134 -0.007
H -2.617 -1.089 1.092
C 1.603 0.226 -0.395
C 1.204 0.869 -1.568
H -0.940 -4.424 2.228
H 1.599 0.534 -2.514
C 1.125 0.622 0.845
H -1.509 -2.819 2.750
C 0.304 1.927 -1.493
H 0.034 1.189 -4.052
H -0.160 2.883 -4.554
C -2.187 -1.567 0.215
C 1.495 -0.130 2.100
H 1.608 0.547 2.945
C -0.188 2.333 -0.250
H -0.885 3.158 -0.214
O -0.628 -0.755 3.026

SMILES: COc1ccc(CC(=O)SCSC)cc1